Effects of one substituent, computed (gas phase, 298.15 K, from a machine-learned potential, ±1.8 kJ/mol)

Bond dissociation enthalpy

substituent,molecule,product,bond dissociation enthalpy (kJ/mol)
H,NC(=S)NCCO,NC(=S)[N]CCO + [H],407.1
cyanomethyl,N#CCNC(=S)NCCO,N#CCNC(=S)[N]CCO + [H],412.0
4-aminophenyl,Nc1ccc(NC(=S)NCCO)cc1,Nc1ccc(NC(=S)[N]CCO)cc1 + [H],417.5
2-furyl,OCCNC(=S)Nc1ccco1,OCC[N]C(=S)Nc1ccco1 + [H],408.4
formyl,O=CNC(=S)NCCO,O=CNC(=S)[N]CCO + [H],432.5
benzyl,OCCNC(=S)NCc1ccccc1,OCC[N]C(=S)NCc1ccccc1 + [H],411.9
phenyl,OCCNC(=S)Nc1ccccc1,OCC[N]C(=S)Nc1ccccc1 + [H],411.3

substituent,molecule,product,bond dissociation enthalpy (kJ/mol)
mercapto,C#CCC(O)CS,C#CC[C](O)CS + [H],391.3
cyano,C#CCC(O)CC#N,C#CC[C](O)CC#N + [H],400.5
H,C#CCC(C)O,C#CC[C](C)O + [H],396.2
trifluoromethyl,C#CCC(O)CC(F)(F)F,C#CC[C](O)CC(F)(F)F + [H],399.0
tert-butyl,C#CCC(O)CC(C)(C)C,C#CC[C](O)CC(C)(C)C + [H],391.3
acetamido,C#CCC(O)CNC(C)=O,C#CC[C](O)CNC(C)=O + [H],391.5
allyl,C#CCC(O)CCC=C,C#CC[C](O)CCC=C + [H],398.2
carboxy,C#CCC(O)CC(=O)O,C#CC[C](O)CC(=O)O + [H],397.2

Deprotonation enthalpy

substituent,molecule,product,deprotonation enthalpy (kJ/mol)
methylthio,CSCC(C)OC(=O)CCCO,CSCC(C)OC(=O)[CH-]CCO,1491.0
phenoxy,CC(COc1ccccc1)OC(=O)CCCO,CC(COc1ccccc1)OC(=O)[CH-]CCO,1491.8
mercapto,CC(CS)OC(=O)CCCO,CC(CS)OC(=O)[CH-]CCO,1486.0
H,CC(C)OC(=O)CCCO,CC(C)OC(=O)[CH-]CCO,1510.0
4-cyanophenyl,CC(Cc1ccc(C#N)cc1)OC(=O)CCCO,CC(Cc1ccc(C#N)cc1)OC(=O)[CH-]CCO,1469.3
difluoromethyl,CC(CC(F)F)OC(=O)CCCO,CC(CC(F)F)OC(=O)[CH-]CCO,1481.3
benzyl,CC(CCc1ccccc1)OC(=O)CCCO,CC(CCc1ccccc1)OC(=O)[CH-]CCO,1516.7